Calculated proton affinities (gas phase, 298.15 K, machine-learned potential, ±2 kJ/mol):

C=CCC(CO)CP(C)C:

| ion formed | atom | proton affinity (kJ/mol) |
| --- | --- | --- |
| C=CCC(CO)C[PH+](C)C | P | 995.9 |

C=CCC(CO)c1cccs1:

| ion formed | atom | proton affinity (kJ/mol) |
| --- | --- | --- |
| C=CCC(C[OH2+])c1cccs1 | O | 823.0 |

C=CCCC(C=C)CO:

| ion formed | atom | proton affinity (kJ/mol) |
| --- | --- | --- |
| C=CCCC(C=C)C[OH2+] | O | 834.3 |

CC#CC(C)CO:

| ion formed | atom | proton affinity (kJ/mol) |
| --- | --- | --- |
| CC#CC(C)C[OH2+] | O | 812.4 |

CC#CC(CO)CO:

| ion formed | atom | proton affinity (kJ/mol) |
| --- | --- | --- |
| CC#CC(CO)C[OH2+] | O | 861.0 |

CC#CCC(CO)CC#N:

| ion formed | atom | proton affinity (kJ/mol) |
| --- | --- | --- |
| CC#CCC(C[OH2+])CC#N | O | 833.6 |
| CC#CCC(CO)CC#[NH+] | N | 831.5 |

CC#CCC(CO)SC:

| ion formed | atom | proton affinity (kJ/mol) |
| --- | --- | --- |
| CC#CCC(CO)[SH+]C | S | 876.8 |
| CC#CCC(C[OH2+])SC | O | 848.9 |

CC#CCC(CO)c1cccs1:

| ion formed | atom | proton affinity (kJ/mol) |
| --- | --- | --- |
| CC#CCC(C[OH2+])c1cccs1 | O | 855.0 |